Bond strengths, calculated (gas phase, 298.15 K, some bonds left out, ±0.4 kcal/mol):

O=[N+]([O-])OCS

bond: radicals formed, bond dissociation enthalpy (kcal/mol)
- C-O: [O][N+](=O)[O-] + [CH2]S, 75.9
- C-S: [CH2]O[N+](=O)[O-] + [SH], 74.2
- S-H: O=[N+]([O-])OC[S] + [H], 87.7
- N-O: O=[N+][O-] + [O]CS, 39.9

COCC1NC1Cl

- C-O: [CH3] + [O]CC1NC1Cl, 84.0
- C-O: C[O] + [CH2]C1NC1Cl, 83.2
- C-C: [CH2]OC + ClC1[CH]N1, 94.1
- C-Cl: COCC1[CH]N1 + [Cl], 90.0
- C-H: [CH2]OCC1NC1Cl + [H], 97.0
- C-H: CO[CH]C1NC1Cl + [H], 92.7
- C-H: COC[C]1NC1Cl + [H], 103.9
- N-H: COCC1[N]C1Cl + [H], 97.4
- C-H: COCC1N[C]1Cl + [H], 103.0

Fc1cscc1F

- C-F: [F] + Fc1[c]csc1, 124.3
- C-H: Fc1[c]scc1F + [H], 120.2

CSc1ncc(O)cn1

- C-S: [CH3] + Oc1cnc([S])nc1, 76.3
- C-S: C[S] + Oc1cn[c]nc1, 86.5
- C-O: CSc1nc[c]cn1 + [OH], 110.9
- C-H: [CH2]Sc1ncc(O)cn1 + [H], 94.7
- C-H: CSc1n[c]c(O)cn1 + [H], 105.3
- O-H: CSc1ncc([O])cn1 + [H], 84.4

CN(C)C=CCC(N)=O

- C-N: [CH3] + C[N]C=CCC(N)=O, 65.3
- C-N: C[N]C + [CH]=CCC(N)=O, 96.8
- C-C: [CH]=CN(C)C + [CH2]C(N)=O, 99.3
- C-C: [CH2]C=CN(C)C + N[C]=O, 72.0
- C-N: CN(C)C=CC[C]=O + [NH2], 99.2
- C-H: [CH2]N(C)C=CCC(N)=O + [H], 91.5
- C-H: CN(C)[C]=CCC(N)=O + [H], 107.5
- C-H: CN(C)C=[C]CC(N)=O + [H], 109.9
- C-H: CN(C)C=C[CH]C(N)=O + [H], 78.4
- N-H: CN(C)C=CCC([NH])=O + [H], 112.7

CC(=CCl)N(C)C

- C-C: [CH3] + CN(C)[C]=CCl, 93.4
- C-Cl: [CH]=C(C)N(C)C + [Cl], 94.9
- C-N: C[C]=CCl + C[N]C, 90.6
- C-N: C[N]C(C)=CCl + [CH3], 65.9
- C-H: [CH2]C(=CCl)N(C)C + [H], 89.5
- C-H: CC(=[C]Cl)N(C)C + [H], 109.4
- C-H: [CH2]N(C)C(C)=CCl + [H], 90.7

CNCCl

- C-N: [CH3] + [NH]CCl, 86.0
- C-N: C[NH] + [CH2]Cl, 86.5
- C-Cl: [CH2]NC + [Cl], 82.0
- C-H: [CH2]NCCl + [H], 94.8
- N-H: C[N]CCl + [H], 99.3
- C-H: CN[CH]Cl + [H], 96.5

CCC(C)CN

- C-C: [CH3] + [CH2]C(C)CN, 88.9
- C-C: [CH2]C + C[CH]CN, 87.1
- C-C: CC[CH]CN + [CH3], 88.2
- C-C: C[CH]CC + [CH2]N, 80.1
- C-N: [CH2]C(C)CC + [NH2], 85.4
- C-H: [CH2]CC(C)CN + [H], 101.0
- C-H: C[CH]C(C)CN + [H], 98.5
- C-H: CC[C](C)CN + [H], 97.0
- C-H: [CH2]C(CC)CN + [H], 101.2
- C-H: CCC(C)[CH]N + [H], 91.9
- N-H: CCC(C)C[NH] + [H], 99.0